Enthalpies of homolysis, calculated (isolated molecules, 298.15 K, from a machine-learned potential, ±0.02 eV)

COS(=O)(=O)OCC1CCC1:

bond: radicals formed | enthalpy of homolysis (eV)
- C-H: [CH2]OS(=O)(=O)OCC1CCC1 + [H] | 4.391
- C-H: COS(=O)(=O)OCC1[CH]CC1 + [H] | 4.366
- C-H: COS(=O)(=O)OCC1C[CH]C1 + [H] | 4.338
- C-H: COS(=O)(=O)OC[C]1CCC1 + [H] | 4.291
- C-H: COS(=O)(=O)O[CH]C1CCC1 + [H] | 4.260
- C-C: [CH2]OS(=O)(=O)OC + [CH]1CCC1 | 4.044
- C-O: COS([O])(=O)=O + [CH2]C1CCC1 | 3.883
- C-O: [CH3] + [O]S(=O)(=O)OCC1CCC1 | 3.794
- O-S: CO[S](=O)=O + [O]CC1CCC1 | 3.694
- O-S: C[O] + O=[S](=O)OCC1CCC1 | 3.682

COS(=O)(=O)OCCC#N:

- C-C: [CH2]COS(=O)(=O)OC + [C]#N | 5.250
- C-H: [CH2]OS(=O)(=O)OCCC#N + [H] | 4.456
- C-H: COS(=O)(=O)O[CH]CC#N + [H] | 4.358
- C-H: COS(=O)(=O)OC[CH]C#N + [H] | 4.150
- C-O: [CH3] + N#CCCOS([O])(=O)=O | 3.906
- C-O: COS([O])(=O)=O + [CH2]CC#N | 3.891
- O-S: C[O] + N#CCCO[S](=O)=O | 3.747
- O-S: CO[S](=O)=O + N#CCC[O] | 3.687
- C-C: [CH2]OS(=O)(=O)OC + [CH2]C#N | 3.654